**Calculated proton affinities (isolated molecules, 298.15 K, machine-learned potential, ±0.4 kcal/mol)**

**OC1CCN1**

ion formed: atom | proton affinity (kcal/mol)
OC1CC[NH2+]1: N | 221.4

**OCC1CCN1**

OCC1CC[NH2+]1: N | 228.9

**OCCC1CCN1**

OCCC1CC[NH2+]1: N | 234.3

**SC1CCN1**

SC1CC[NH2+]1: N | 221.7